# Conformers (calculated, isolated molecules, atoms numbered as in the SMILES, hydrogens last, machine-learned potential, ±0.4 kJ/mol)

## CCc1c[nH]nc1C(=O)S/C=C\c1ccnnc1

conformer  shape                                                                                                relative energy (kJ/mol)
1          C1-C2-C3-C4 103°; N6-C7-C8-O9 179°; C7-C8-S10-C11 180°; C8-S10-C11-C12 178°; C11-C12-C13-C14 5°      0.00
2          C1-C2-C3-C4 103°; N6-C7-C8-O9 -179°; C7-C8-S10-C11 180°; C8-S10-C11-C12 -176°; C11-C12-C13-C14 163°  3.09
3          C1-C2-C3-C4 103°; N6-C7-C8-O9 179°; C7-C8-S10-C11 180°; C8-S10-C11-C12 176°; C11-C12-C13-C14 -164°   3.11
4          C1-C2-C3-C4 3°; N6-C7-C8-O9 179°; C7-C8-S10-C11 -179°; C8-S10-C11-C12 176°; C11-C12-C13-C14 -166°    3.84

## CC(C)c1cc(O)cc(C(F)(F)F)c1

conformer  shape                                                    relative energy (kJ/mol)
1          C1-C2-C4-C5 119°; C5-C6-O7-H23 -180°; C8-C9-C10-F11 90°  0.00
2          C1-C2-C4-C5 63°; C5-C6-O7-H23 180°; C8-C9-C10-F11 92°    0.10
3          C1-C2-C4-C5 -119°; C5-C6-O7-H23 -1°; C8-C9-C10-F11 152°  0.97

## COC(=O)[C@@H]1COC(=O)[C@H]1NC(C)=O

conformer  shape                                                                          relative energy (kJ/mol)
1          C1-O2-C3-O4 9°; O2-C3-C5-C6 -133°; C8-C10-N11-C12 -168°; C10-N11-C12-C13 174°  0.00
2          C1-O2-C3-O4 8°; O2-C3-C5-C6 -133°; C8-C10-N11-C12 -167°; C10-N11-C12-C13 171°  0.54
3          C1-O2-C3-O4 -10°; O2-C3-C5-C6 57°; C8-C10-N11-C12 -163°; C10-N11-C12-C13 173°  4.31
4          C1-O2-C3-O4 -1°; O2-C3-C5-C6 -64°; C8-C10-N11-C12 54°; C10-N11-C12-C13 -172°   9.80

## O=C(COc1ccccc1)SCOC(F)(F)F

conformer  shape                                                                                        relative energy (kJ/mol)
1          O1-C2-C3-O4 158°; C2-C3-O4-C5 -77°; C3-O4-C5-C6 -176°; O1-C2-S11-C12 3°; C2-S11-C12-O13 84°  0.00
2          O1-C2-C3-O4 170°; C2-C3-O4-C5 173°; C3-O4-C5-C6 -176°; O1-C2-S11-C12 3°; C2-S11-C12-O13 84°  2.36
3          O1-C2-C3-O4 18°; C2-C3-O4-C5 72°; C3-O4-C5-C6 -179°; O1-C2-S11-C12 6°; C2-S11-C12-O13 87°    8.07
4          O1-C2-C3-O4 11°; C2-C3-O4-C5 73°; C3-O4-C5-C6 179°; O1-C2-S11-C12 -2°; C2-S11-C12-O13 -86°   8.46